Proton affinities (calculated, gas phase, 298.15 K, machine-learned potential, ±0.5 kcal/mol):

C=CCOCC(=O)OC

ion formed: atom; proton affinity (kcal/mol)
C=CCOCC(=[OH+])OC: O; 205.5
C=CC[OH+]CC(=O)OC: O; 201.8
C=CCOCC(=O)[OH+]C: O; 186.9

C=CCOCC(C)(C)C

C=CC[OH+]CC(C)(C)C: O; 201.0

C=CCOCC(C)C

C=CC[OH+]CC(C)C: O; 199.7

C=CCOCC(N)=O

C=CCOCC(N)=[OH+]: O; 212.3

C=CCOCC1CC1

C=CC[OH+]CC1CC1: O; 202.3

C=CCOCCC

C=CC[OH+]CCC: O; 199.9